Electron affinities of radicals, computed (gas phase, 298.15 K, ±3 kJ/mol)

radical: anion, electron affinity (kJ/mol)
[CH2]C(=O)NCC(=O)C=C(O)c1ccco1: [CH2-]C(=O)NCC(=O)C=C(O)c1ccco1, 177
CC(=O)[N]CC(=O)C=C(O)c1ccco1: CC(=O)[N-]CC(=O)C=C(O)c1ccco1, 303
CC(=O)N[CH]C(=O)C=C(O)c1ccco1: CC(=O)N[CH-]C(=O)C=C(O)c1ccco1, 220
CC(=O)NCC(=O)C=C([O])c1ccco1: CC(=O)NCC(=O)C=C([O-])c1ccco1, 326
C=CCC(C)C[O]: C=CCC(C)C[O-], 191
Cc1ccc2c(c1)[N]C=C2C1CC1: Cc1ccc2c(C3CC3)c[n-]c2c1, 214
[O]Cn1cccn1: [O-]Cn1cccn1, 266